# Effects of one substituent, calculated (gas phase, 298.15 K, from a machine-learned potential, ±0.6 kcal/mol)

## Bond dissociation enthalpy

| substituent | molecule | product | bond dissociation enthalpy (kcal/mol) |
| --- | --- | --- | --- |
| chloro | CN(C)C(N)CCl | CN(C)[CH]CCl + [NH2] | 78.0 |
| 4-pyridyl | CN(C)C(N)Cc1ccncc1 | CN(C)[CH]Cc1ccncc1 + [NH2] | 80.7 |
| chloromethyl | CN(C)C(N)CCCl | CN(C)[CH]CCCl + [NH2] | 81.0 |
| H | CC(N)N(C)C | C[CH]N(C)C + [NH2] | 81.3 |
| 4-chlorophenyl | CN(C)C(N)Cc1ccc(Cl)cc1 | CN(C)[CH]Cc1ccc(Cl)cc1 + [NH2] | 82.0 |
| carboxymethyl | CN(C)C(N)CCC(=O)O | CN(C)[CH]CCC(=O)O + [NH2] | 82.1 |
| 2-furyl | CN(C)C(N)Cc1ccco1 | CN(C)[CH]Cc1ccco1 + [NH2] | 82.5 |
| 2-hydroxyethyl | CN(C)C(N)CCCO | CN(C)[CH]CCCO + [NH2] | 84.0 |

## Proton affinity

| substituent | molecule | product | proton affinity (kcal/mol) |
| --- | --- | --- | --- |
| H | CC(=O)CC(O)c1ccccc1 | CC(=[OH+])CC(O)c1ccccc1 | 210.2 |
| propynyl | CC#CCC(=O)CC(O)c1ccccc1 | CC#CCC(=[OH+])CC(O)c1ccccc1 | 210.5 |
| isopropenyl | C=C(C)CC(=O)CC(O)c1ccccc1 | C=C(C)CC(=[OH+])CC(O)c1ccccc1 | 211.6 |
| acetyl | CC(=O)CC(=O)CC(O)c1ccccc1 | CC(=O)CC(=[OH+])CC(O)c1ccccc1 | 212.5 |
| isopropyl | CC(C)CC(=O)CC(O)c1ccccc1 | CC(C)CC(=[OH+])CC(O)c1ccccc1 | 212.8 |
| methoxycarbonyl | COC(=O)CC(=O)CC(O)c1ccccc1 | COC(=O)CC(=[OH+])CC(O)c1ccccc1 | 213.3 |
| carboxymethyl | O=C(O)CCC(=O)CC(O)c1ccccc1 | O=C(O)CCC(=[OH+])CC(O)c1ccccc1 | 215.5 |